Geometry (calculated, isolated molecules, Å, at the energy minimum)

**CC[C@@H]1COC(=O)[C@H]1CC#N, C8H11NO2**

22
C8H11NO2
C 0.196 1.669 -2.105
C 0.194 1.312 -0.624
C -0.107 -0.159 -0.384
C -1.485 -0.583 -0.893
O -1.855 -1.742 -0.125
C -1.143 -1.785 1.020
O -1.262 -2.654 1.833
C -0.198 -0.594 1.076
C 1.094 -0.990 1.780
C 1.990 0.148 1.978
N 2.684 1.062 2.116
H 0.447 2.717 -2.252
H -0.779 1.495 -2.562
H 0.929 1.071 -2.647
H 1.159 1.562 -0.184
H -0.553 1.911 -0.097
H 0.650 -0.775 -0.881
H -1.503 -0.869 -1.939
H -2.226 0.200 -0.718
H -0.705 0.184 1.657
H 0.855 -1.429 2.748
H 1.619 -1.751 1.202

Rotational constants (GHz): 1.210, 1.039, 0.581

**N#C[C@@H]1CC[C@@H]1Cl, C5H6ClN**

13
C5H6ClN
N -2.516 -1.446 0.414
C -1.712 -0.757 -0.050
C -0.678 0.077 -0.647
C 0.695 -0.657 -0.708
C 1.053 -0.023 0.656
C -0.004 1.044 0.361
Cl -0.956 1.692 1.696
H -1.057 0.524 -1.561
H 1.300 -0.261 -1.519
H 0.659 -1.739 -0.766
H 0.730 -0.659 1.478
H 2.070 0.317 0.824
H 0.415 1.888 -0.179

Rotational constants (GHz): 2.801, 2.096, 1.381

**FC/C=C/[C@@H]1C[C@@H]1CCl, C7H10ClF**

19
C7H10ClF
F -1.285 0.446 3.205
C -1.949 -0.182 2.152
C -0.966 -0.624 1.127
C -1.004 -0.204 -0.138
C -0.061 -0.606 -1.206
C 1.305 -1.143 -0.892
C 1.165 0.231 -1.493
C 1.475 1.413 -0.637
Cl 0.540 2.850 -1.172
H -2.660 0.529 1.735
H -2.487 -1.026 2.583
H -0.209 -1.328 1.454
H -1.778 0.499 -0.430
H -0.536 -1.005 -2.092
H 1.595 -1.193 0.148
H 1.701 -1.932 -1.512
H 1.428 0.343 -2.535
H 2.522 1.693 -0.699
H 1.204 1.240 0.400

Rotational constants (GHz): 1.677, 0.772, 0.601